**Proton affinities (computed, gas phase, 298.15 K, from a machine-learned potential, ±2 kJ/mol)**

N#CCS(=O)(=O)NCc1ccccc1

ion formed                   atom  proton affinity (kJ/mol)
[NH+]#CCS(=O)(=O)NCc1ccccc1  N     790
N#CCS(=O)(=[OH+])NCc1ccccc1  O     786

NC(=O)CNS(=O)(=O)CBr

ion formed                atom  proton affinity (kJ/mol)
NC(=[OH+])CNS(=O)(=O)CBr  O     882